Enthalpies of isomers, calculated (isolated molecules, 298.15 K):

C7H13NO3 (±0.9 kJ/mol):

isomer: ΔH relative to the lowest isomer listed (kJ/mol)
CC(C)(C)C/C(=N\O)C(=O)O: 0
CC(C)(C)C/C(=N/O)C(=O)O: 17

C13H17ClN2O3S2 (±1.3 kJ/mol):

O=S(=O)(N[C@H](O)c1cc2c(cn1)[C@H](Cl)CS2)C1CCCC1: 0
O=S(=O)(N[C@H](O)c1cc2c(cn1)[C@@H](Cl)CS2)C1CCCC1: 2

C9H9N5O2 (±3 kJ/mol):

NC(=O)N(c1ccc(N)cc1)c1ncno1: 0
CN(C(=O)Nc1ccccc1)c1nnno1: 113
NC(=O)[C@](O)(c1ccnnn1)c1ccc[nH]1: 114
COc1cnnn1CC(=O)c1cncnc1: 187
CCOc1cnnnc1Oc1cncnc1: 265
C#CN[C@]1(/N=N/c2cncnc2)CCOO1: 604

C7H16F2O2Si (±2 kJ/mol):

CO[C@](O)(CC(F)F)[Si](C)(C)C: 0
C[Si](C)(C)COCOCC(F)F: 46